Proton affinities, computed (gas phase, 298.15 K, ±2 kJ/mol)

C=CCCC(=O)ON=CC(C)C

| ion formed | atom | proton affinity (kJ/mol) |
| --- | --- | --- |
| C=CCCC(=O)O[NH+]=CC(C)C | N | 899.6 |
| C=CCCC(=[OH+])ON=CC(C)C | O | 889.3 |

C=CCCC(=O)ON=CC(N)=O

| ion formed | atom | proton affinity (kJ/mol) |
| --- | --- | --- |
| C=CCCC(=O)ON=CC(N)=[OH+] | O | 865.5 |
| C=CCCC(=O)O[NH+]=CC(N)=O | N | 856.4 |
| C=CCCC(=[OH+])ON=CC(N)=O | O | 832.0 |

C=CCCC(=O)ON=CCF

| ion formed | atom | proton affinity (kJ/mol) |
| --- | --- | --- |
| C=CCCC(=O)O[NH+]=CCF | N | 869.6 |
| C=CCCC(=[OH+])ON=CCF | O | 860.2 |

C=NOC(=O)CC#CC

| ion formed | atom | proton affinity (kJ/mol) |
| --- | --- | --- |
| C=NOC(=[OH+])CC#CC | O | 855.4 |
| C=[NH+]OC(=O)CC#CC | N | 849.9 |
| C=N[OH+]C(=O)CC#CC | O | 764.0 |

C=NOC(=O)CC#N

| ion formed | atom | proton affinity (kJ/mol) |
| --- | --- | --- |
| C=[NH+]OC(=O)CC#N | N | 806.8 |
| C=NOC(=O)CC#[NH+] | N | 791.4 |
| C=NOC(=[OH+])CC#N | O | 790.2 |
| C=N[OH+]C(=O)CC#N | O | 691.5 |

C=NOC(=O)CC(=O)O

| ion formed | atom | proton affinity (kJ/mol) |
| --- | --- | --- |
| C=NOC(=[OH+])CC(=O)O | O | 859.5 |
| C=[NH+]OC(=O)CC(=O)O | N | 841.4 |